**Calculated conformers (gas phase, atoms numbered as in the SMILES, hydrogens last, from a machine-learned potential, ±0.4 kJ/mol)**

C(C[C@@H]1CC[C@H]2NCS[C@@H]2N1)Oc1nn[nH]n1:

| conformer | shape | ΔE (kJ/mol) |
| --- | --- | --- |
| 1 | O12-C1-C2-C3 64°; C1-C2-C3-C4 -172°; C2-C1-O12-C13 -179°; C1-O12-C13-N14 178°; C2 on C3 equatorial; N7 on C6 equatorial; S9 on C10 equatorial | 0.0 |
| 2 | O12-C1-C2-C3 65°; C1-C2-C3-C4 -171°; C2-C1-O12-C13 -179°; C1-O12-C13-N14 -3°; C2 on C3 equatorial; N7 on C6 equatorial; S9 on C10 equatorial | 0.3 |
| 3 | O12-C1-C2-C3 48°; C1-C2-C3-C4 176°; C2-C1-O12-C13 74°; C1-O12-C13-N14 6°; C2 on C3 equatorial; N7 on C6 equatorial; S9 on C10 equatorial | 2.3 |
| 4 | O12-C1-C2-C3 -63°; C1-C2-C3-C4 -159°; C2-C1-O12-C13 180°; C1-O12-C13-N14 3°; C2 on C3 equatorial; N7 on C6 equatorial; S9 on C10 equatorial | 2.9 |
| 5 | O12-C1-C2-C3 -57°; C1-C2-C3-C4 -57°; C2-C1-O12-C13 180°; C1-O12-C13-N14 -179°; C2 on C3 equatorial; N7 on C6 equatorial; S9 on C10 equatorial | 4.3 |

C(/C[C@@H]1CCSC1)=N\c1cnco1:

| conformer | shape | ΔE (kJ/mol) |
| --- | --- | --- |
| 1 | N8-C1-C2-C3 5°; C1-C2-C3-C4 -169°; C1-N8-C9-C10 -179° | 0.0 |
| 2 | N8-C1-C2-C3 -6°; C1-C2-C3-C4 -71°; C1-N8-C9-C10 180° | 0.3 |
| 3 | N8-C1-C2-C3 7°; C1-C2-C3-C4 -173°; C1-N8-C9-C10 -180° | 0.6 |
| 4 | N8-C1-C2-C3 112°; C1-C2-C3-C4 -63°; C1-N8-C9-C10 -179° | 0.9 |
| 5 | N8-C1-C2-C3 115°; C1-C2-C3-C4 -68°; C1-N8-C9-C10 179° | 1.3 |

C(CC1CCSCC1)C[C@@H]1C[C@@H]2CSCNCC[C@@H]2CCN1:

| conformer | shape | ΔE (kJ/mol) |
| --- | --- | --- |
| 1 | C9-C1-C2-C3 -175°; C1-C2-C3-C4 174°; C2-C1-C9-C10 -55°; C1-C9-C10-C11 -53°; C2 on C3 axial | 0.0 |
| 2 | C9-C1-C2-C3 56°; C1-C2-C3-C4 58°; C2-C1-C9-C10 54°; C1-C9-C10-C11 -180°; C2 on C3 axial | 3.6 |
| 3 | C9-C1-C2-C3 -176°; C1-C2-C3-C4 173°; C2-C1-C9-C10 -178°; C1-C9-C10-C11 -71°; C2 on C3 axial | 5.6 |
| 4 | C9-C1-C2-C3 175°; C1-C2-C3-C4 172°; C2-C1-C9-C10 -95°; C1-C9-C10-C11 -174°; C2 on C3 axial | 6.7 |
| 5 | C9-C1-C2-C3 -172°; C1-C2-C3-C4 -61°; C2-C1-C9-C10 -170°; C1-C9-C10-C11 -62°; C2 on C3 axial | 19.9 |

C(CC1CCSCC1)C[C@@H]1C[C@H]2CSCNCC[C@H]2CCN1:

| conformer | shape | ΔE (kJ/mol) |
| --- | --- | --- |
| 1 | C9-C1-C2-C3 57°; C1-C2-C3-C4 179°; C2-C1-C9-C10 -178°; C1-C9-C10-C11 -174°; C2 on C3 equatorial | 0.0 |
| 2 | C9-C1-C2-C3 172°; C1-C2-C3-C4 -175°; C2-C1-C9-C10 179°; C1-C9-C10-C11 -176°; C2 on C3 equatorial | 0.3 |
| 3 | C9-C1-C2-C3 175°; C1-C2-C3-C4 60°; C2-C1-C9-C10 180°; C1-C9-C10-C11 -176°; C2 on C3 equatorial | 2.7 |
| 4 | C9-C1-C2-C3 -57°; C1-C2-C3-C4 -58°; C2-C1-C9-C10 -64°; C1-C9-C10-C11 -160°; C2 on C3 equatorial | 5.4 |
| 5 | C9-C1-C2-C3 -63°; C1-C2-C3-C4 83°; C2-C1-C9-C10 -170°; C1-C9-C10-C11 -168°; C2 on C3 equatorial | 12.7 |

C(CC1CCSCC1)CN1CCC[C@@H]2CN[C@H]21:

| conformer | shape | ΔE (kJ/mol) |
| --- | --- | --- |
| 1 | C9-C1-C2-C3 56°; C1-C2-C3-C4 -174°; C2-C1-C9-N10 -81°; C1-C9-N10-C11 -80° | 0.0 |
| 2 | C9-C1-C2-C3 -180°; C1-C2-C3-C4 60°; C2-C1-C9-N10 57°; C1-C9-N10-C11 -175° | 1.4 |
| 3 | C9-C1-C2-C3 -58°; C1-C2-C3-C4 179°; C2-C1-C9-N10 -175°; C1-C9-N10-C11 -175° | 8.2 |
| 4 | C9-C1-C2-C3 59°; C1-C2-C3-C4 58°; C2-C1-C9-N10 176°; C1-C9-N10-C11 -175° | 8.2 |
| 5 | C9-C1-C2-C3 -74°; C1-C2-C3-C4 -67°; C2-C1-C9-N10 -48°; C1-C9-N10-C11 -70° | 12.8 |

C(C[C@@H]1CN1)C[C@@]12CCN[C@@H]1OCO2:

| conformer | shape | ΔE (kJ/mol) |
| --- | --- | --- |
| 1 | C6-C1-C2-C3 -178°; C1-C2-C3-C4 -91°; C2-C1-C6-C7 179°; C1-C6-C7-C8 59° | 0.0 |
| 2 | C6-C1-C2-C3 66°; C1-C2-C3-C4 -96°; C2-C1-C6-C7 176°; C1-C6-C7-C8 60° | 0.5 |
| 3 | C6-C1-C2-C3 65°; C1-C2-C3-C4 144°; C2-C1-C6-C7 175°; C1-C6-C7-C8 60° | 0.7 |
| 4 | C6-C1-C2-C3 -179°; C1-C2-C3-C4 -90°; C2-C1-C6-C7 -179°; C1-C6-C7-C8 175° | 2.5 |
| 5 | C6-C1-C2-C3 65°; C1-C2-C3-C4 -97°; C2-C1-C6-C7 179°; C1-C6-C7-C8 175° | 3.8 |